# Acidities of PCS (computed, isolated molecules, 298.15 K, machine-learned potential, ±0.4 kcal/mol)

ion formed: atom, deprotonation enthalpy (kcal/mol)
PC[S-]: S, 347.9